Acidities (calculated, gas phase, 298.15 K, machine-learned potential, ±0.6 kcal/mol)

CC(=O)NC(N)C(=O)NCN(C)C:

ion formed,atom,deprotonation enthalpy (kcal/mol)
CC(=O)[N-]C(N)C(=O)NCN(C)C,N,349.0
CC(=O)NC(N)C(=O)[N-]CN(C)C,N,350.5
CC(=O)N[C-](N)C(=O)NCN(C)C,C,366.5
[CH2-]C(=O)NC(N)C(=O)NCN(C)C,C,367.2
CC(=O)NC([NH-])C(=O)NCN(C)C,N,374.9

COC(=O)CC(N)(O)c1ccc(C(F)(F)F)cc1:

ion formed,atom,deprotonation enthalpy (kcal/mol)
COC(=O)[CH-]C(N)(O)c1ccc(C(F)(F)F)cc1,C,352.3
COC(=O)CC(N)([O-])c1ccc(C(F)(F)F)cc1,O,354.2
COC(=O)CC([NH-])(O)c1ccc(C(F)(F)F)cc1,N,369.0